# Conformers, calculated (gas phase, atoms numbered as in the SMILES, hydrogens last, ±0.4 kJ/mol)

## C=C[C@@H](O/C=C/CN)c1ccc(Cl)cc1

conformer	shape	energy above the lowest (kJ/mol)
1	C1-C2-C3-O4 -132°; C2-C3-O4-C5 -162°; C3-O4-C5-C6 -3°; C5-C6-C7-N8 -119°; C6-C7-N8-H24 -177°	0.0
2	C1-C2-C3-O4 124°; C2-C3-O4-C5 -166°; C3-O4-C5-C6 -3°; C5-C6-C7-N8 116°; C6-C7-N8-H24 65°	1.1
3	C1-C2-C3-O4 125°; C2-C3-O4-C5 -166°; C3-O4-C5-C6 0°; C5-C6-C7-N8 122°; C6-C7-N8-H24 178°	1.2
4	C1-C2-C3-O4 125°; C2-C3-O4-C5 -166°; C3-O4-C5-C6 -2°; C5-C6-C7-N8 -9°; C6-C7-N8-H24 174°	4.8
5	C1-C2-C3-O4 -4°; C2-C3-O4-C5 -83°; C3-O4-C5-C6 8°; C5-C6-C7-N8 118°; C6-C7-N8-H24 178°	4.9

## C#CCSSCc1ccc([N+](=O)[O-])cc1

conformer	shape	energy above the lowest (kJ/mol)
1	C2-C3-S4-S5 -178°; C3-S4-S5-C6 91°; S4-S5-C6-C7 -60°; S5-C6-C7-C8 99°; C9-C10-N11-O12 0°	0.0
2	C2-C3-S4-S5 -74°; C3-S4-S5-C6 87°; S4-S5-C6-C7 57°; S5-C6-C7-C8 79°; C9-C10-N11-O12 179°	0.3
3	C2-C3-S4-S5 52°; C3-S4-S5-C6 88°; S4-S5-C6-C7 -59°; S5-C6-C7-C8 -70°; C9-C10-N11-O12 1°	0.7
4	C2-C3-S4-S5 57°; C3-S4-S5-C6 90°; S4-S5-C6-C7 -59°; S5-C6-C7-C8 -72°; C9-C10-N11-O12 178°	0.7
5	C2-C3-S4-S5 64°; C3-S4-S5-C6 -93°; S4-S5-C6-C7 174°; S5-C6-C7-C8 92°; C9-C10-N11-O12 -179°	4.3

## N#Cc1cscc1S(=O)(=O)c1cccc2ccccc12

conformer	shape	energy above the lowest (kJ/mol)
1	C6-C7-S8-O9 2°; C7-S8-C11-C12 108°	0.0
2	C6-C7-S8-O9 -130°; C7-S8-C11-C12 110°	15.5
3	C6-C7-S8-O9 -135°; C7-S8-C11-C12 -8°	16.3
4	C6-C7-S8-O9 123°; C7-S8-C11-C12 33°	17.2

## NC(=O)c1cc(F)cnc1[C@@H](Cl)[C@H]1CCSCN1

conformer	shape	energy above the lowest (kJ/mol)
1	H19-N1-C2-O3 -166°; N1-C2-C4-C5 119°; N9-C10-C11-Cl12 151°; C10-C11-C13-C14 156°; C11 on C13 equatorial; hydrogen bond N1-H···N18 2.01 Å	0.0
2	H19-N1-C2-O3 -162°; N1-C2-C4-C5 36°; N9-C10-C11-Cl12 -36°; C10-C11-C13-C14 171°; C11 on C13 equatorial	6.6
3	H19-N1-C2-O3 163°; N1-C2-C4-C5 -63°; N9-C10-C11-Cl12 149°; C10-C11-C13-C14 -176°; C11 on C13 equatorial; hydrogen bond N18-H···O3 2.13 Å	11.3
4	H19-N1-C2-O3 13°; N1-C2-C4-C5 -122°; N9-C10-C11-Cl12 116°; C10-C11-C13-C14 163°; C11 on C13 equatorial	12.1
5	H19-N1-C2-O3 160°; N1-C2-C4-C5 -60°; N9-C10-C11-Cl12 128°; C10-C11-C13-C14 42°; C11 on C13 axial	14.2

## O=C(Nc1ccc([N+](=O)[O-])cc1)N[C@@H]1CO1

conformer	shape	energy above the lowest (kJ/mol)
1	O1-C2-N3-C4 -2°; C2-N3-C4-C5 173°; C6-C7-N8-O9 1°; O1-C2-N13-C14 152°; C2-N13-C14-C15 145°; hydrogen bond N3-H···O16 2.11 Å	0.0
2	O1-C2-N3-C4 0°; C2-N3-C4-C5 -6°; C6-C7-N8-O9 -180°; O1-C2-N13-C14 12°; C2-N13-C14-C15 175°	5.3

## C#C[C@@H]1CCN(N(C)C)C(=O)C1

conformer	shape	energy above the lowest (kJ/mol)
1	C5-N6-N7-C8 -123°	0.0
2	C5-N6-N7-C8 -108°	13.9
3	C5-N6-N7-C8 111°	16.7
4	C5-N6-N7-C8 64°	17.9
5	C5-N6-N7-C8 67°	26.8